Conformers (computed, isolated molecules, atoms numbered as in the SMILES, hydrogens last, ±0.1 kcal/mol):

**C[Si](C)(C)c1snnc1C#N**

conformer: shape, ΔE (kcal/mol)
- 1: C1-Si2-C5-S6 0°, 0.00
- 2: C1-Si2-C5-S6 -60°, 1.11

**C[Si](C)(C)c1snnc1CO**

- 1: C1-Si2-C5-S6 -25°; N8-C9-C10-O11 -125°; C9-C10-O11-H23 66°, 0.00
- 2: C1-Si2-C5-S6 -118°; N8-C9-C10-O11 -83°; C9-C10-O11-H23 60°, 0.31
- 3: C1-Si2-C5-S6 -6°; N8-C9-C10-O11 -44°; C9-C10-O11-H23 44°, 0.54
- 4: C1-Si2-C5-S6 -18°; N8-C9-C10-O11 -135°; C9-C10-O11-H23 178°, 1.06

**C[Si](C)(C)n1c(N)ccc1/N=C\c1nnc[nH]1**

- 1: C1-Si2-N5-C6 -3°; N5-C6-N7-H27 179°; C9-C10-N11-C12 46°; N11-C12-C13-N14 177°, 0.00
- 2: C1-Si2-N5-C6 -59°; N5-C6-N7-H27 -83°; C9-C10-N11-C12 56°; N11-C12-C13-N14 174°, 0.40